**Bonds broken and formed (computed, isolated molecules, 298.15 K, bond dissociation enthalpies in kJ/mol, machine-learned potential, ±1.8 kJ/mol)**

Cc1ccc(CO)nn1 + CCl → CC + OCc1ccc(Cl)nn1
Broken: C-C in Cc1ccc(CO)nn1 428, C-Cl in CCl 350
Formed: C-C in CC 377, C-Cl in OCc1ccc(Cl)nn1 389
ΔH = 778 - 766 = 12 kJ/mol

CC(=N)CF + C → CCF + CC=N
Broken: C-C in CC(=N)CF 374, C-H in C 438
Formed: C-C in CCF 388, C-H in CC=N 397
ΔH = 812 - 785 = 27 kJ/mol

O=CCCS + BrBr → SCBr + O=CCBr
Broken: C-C in O=CCCS 323, Br-Br in BrBr 192
Formed: C-Br in SCBr 261, C-Br in O=CCBr 256
ΔH = 515 - 517 = -2 kJ/mol